## Computed bond lengths and angles of N#C/C=C\C(=O)Cc1ccc(C(F)(F)F)cc1 (isolated molecules, atoms numbered as in the SMILES, hydrogens last)

{"bond": "N1#C2", "length_angstrom": 1.158}
{"bond": "C2-C3", "length_angstrom": 1.428}
{"bond": "C3=C4", "length_angstrom": 1.341}
{"bond": "C4-C5", "length_angstrom": 1.492}
{"bond": "C5=O6", "length_angstrom": 1.215}
{"bond": "C5-C7", "length_angstrom": 1.511}
{"bond": "C7-C8", "length_angstrom": 1.513}
{"bond": "C8:C9", "length_angstrom": 1.396}
{"bond": "C9:C10", "length_angstrom": 1.387}
{"bond": "C10:C11", "length_angstrom": 1.391}
{"bond": "C11-C12", "length_angstrom": 1.499}
{"bond": "C12-F13", "length_angstrom": 1.337}
{"bond": "C12-F14", "length_angstrom": 1.342}
{"bond": "C12-F15", "length_angstrom": 1.337}
{"bond": "C11:C16", "length_angstrom": 1.389}
{"bond": "C16:C17", "length_angstrom": 1.390}
{"bond": "C17:C8", "length_angstrom": 1.393}

{"angle": "N1-C2-C3", "value_degrees": 177.4}
{"angle": "C2-C3-C4", "value_degrees": 126.2}
{"angle": "C3-C4-C5", "value_degrees": 129.5}
{"angle": "C4-C5-O6", "value_degrees": 117.0}
{"angle": "C4-C5-C7", "value_degrees": 121.7}
{"angle": "O6-C5-C7", "value_degrees": 121.2}
{"angle": "C5-C7-C8", "value_degrees": 110.2}
{"angle": "C7-C8-C9", "value_degrees": 119.8}
{"angle": "C7-C8-C17", "value_degrees": 121.1}
{"angle": "C9-C8-C17", "value_degrees": 119.2}
{"angle": "C8-C9-C10", "value_degrees": 120.6}
{"angle": "C9-C10-C11", "value_degrees": 119.6}
{"angle": "C10-C11-C12", "value_degrees": 119.8}
{"angle": "C10-C11-C16", "value_degrees": 120.3}